# Computed enthalpies of isomers (isolated molecules, 298.15 K)

## C11H20OS (±0.6 kcal/mol)

isomer	relative enthalpy (kcal/mol)
CCO[C@H]1CC[C@H]2CSCCC[C@@H]21	0.0
C=C[C@]1(SC)CCC[C@@H](CCO)C1	5.4

## C12H18O (±0.2 kcal/mol)

isomer	relative enthalpy (kcal/mol)
OCC/C=C/C=C/C=C/C1CCC1	0.0
OCC/C=C/C=C/C=C\C1CCC1	1.2
OCC/C=C/C=C\C=C\C1CCC1	2.8
OCC/C=C/C=C\C=C/C1CCC1	4.2

## C11H23NOS (±0.2 kcal/mol)

isomer	relative enthalpy (kcal/mol)
CC(C)(C)C[C@H](N)O[C@@H]1CCCSC1	0.0
CC(C)(C)C[C@H](N)O[C@H]1CCCSC1	0.8

## CH2BN3O2S (±0.4 kcal/mol)

isomer	relative enthalpy (kcal/mol)
OB(O)c1nnsn1	0.0
OB(O)c1nnns1	9.6